# Reaction energies (calculated, gas phase, 298.15 K, machine-learned potential, ±0.7 kcal/mol)

reaction,reaction enthalpy (kcal/mol),Gibbs energy of reaction (kcal/mol)
CSCS(=O)CC(C)=O + O (water) → CSCSCC(C)=O + OO (hydrogen peroxide),50.3,48.5
COC(C)(O)CSCSC → CSCSCC(C)=O + CO (methanol),9.1,-4.8
CSC(Cl)SCC(C)=O + Cl (hydrogen chloride) → CSCSCC(C)=O + ClCl (chlorine),25.8,25.3
CSCSCC(C)(O)C#N → CSCSCC(C)=O + C#N (hydrogen cyanide),12.3,0.2
NCCC(O)(O)CC(O)C1CCC1 → NCCC(=O)CC(O)C1CCC1 + O (water),5.5,-7.0
CN=C(CCN)CC(O)C1CCC1 + O (water) → NCCC(=O)CC(O)C1CCC1 + CN (methylamine),-1.0,-1.9
NCCC(CC(O)C1CCC1)=NO + O (water) → NCCC(=O)CC(O)C1CCC1 + NO (hydroxylamine),6.9,4.9
NCCC(=O)CC=C1CCC1 + O (water) → NCCC(=O)CC(O)C1CCC1,-13.3,-1.3
CN(C)C1(Cl)NC(=O)C1C(N)=O + Cl (hydrogen chloride) → CN(C)C1NC(=O)C1C(N)=O + ClCl (chlorine),32.5,31.5
CC1C(=O)NC1N(C)C + NC=O (formamide) → CN(C)C1NC(=O)C1C(N)=O + C (methane),-10.7,-8.0
CN(C)C1NC(=O)C1(Cl)C(N)=O + Cl (hydrogen chloride) → CN(C)C1NC(=O)C1C(N)=O + ClCl (chlorine),22.9,22.4
CN(C)C1NC(=O)C1C(=O)O + N (ammonia) → CN(C)C1NC(=O)C1C(N)=O + O (water),-5.0,-4.8
CCCC(O)(C=CCCl)OC → CCCC(=O)C=CCCl + CO (methanol),6.7,-6.4
CCCC(C=CCCl)=NO + O (water) → CCCC(=O)C=CCCl + NO (hydroxylamine),12.1,9.7
CCCC(=O)C(Br)C(Br)CCl → CCCC(=O)C=CCCl + BrBr (bromine),25.2,12.5
CC (ethane) + CCC(=O)C=CCCl → CCCC(=O)C=CCCl + C (methane),-2.5,-1.7
COC(Cl)C#CCO + Cl (hydrogen chloride) → COCC#CCO + ClCl (chlorine),30.4,29.8
CC#CCOC + CO (methanol) → COCC#CCO + C (methane),-2.6,-0.4
OCC#CCOCCl + Cl (hydrogen chloride) → COCC#CCO + ClCl (chlorine),32.4,31.5
CC#CCO + COC (dimethyl ether) → COCC#CCO + C (methane),-2.2,-0.3
COC(=O)C(O)C(=O)C[Si](C)(C)C + O (water) → C[Si](C)(C)CC(=O)C(O)C(=O)O + CO (methanol),2.4,1.9
C[Si](C)(C)CC(O)(C#N)C(O)C(=O)O → C[Si](C)(C)CC(=O)C(O)C(=O)O + C#N (hydrogen cyanide),5.1,-5.7
C[Si](C)(C)CC(=O)C(O)(Cl)C(=O)O + Cl (hydrogen chloride) → C[Si](C)(C)CC(=O)C(O)C(=O)O + ClCl (chlorine),28.3,27.6
C[Si](C)(C)CC(O)(O)C(O)C(=O)O → C[Si](C)(C)CC(=O)C(O)C(=O)O + O (water),1.2,-10.2